# Calculated conformers (gas phase, atoms numbered as in the SMILES, hydrogens last, ±0.1 kcal/mol)

## C[C@H]1C[C@]1(NC(=O)c1cccnc1)SC[C@@H]1CC[C@@H]2CC[C@@H]2O1

conformer	shape	energy above the lowest (kcal/mol)
1	C3-C4-N5-C6 138°; C4-N5-C6-O7 -4°; N5-C6-C8-C9 -159°; C3-C4-S14-C15 -146°; C4-S14-C15-C16 57°	0.00
2	C3-C4-N5-C6 140°; C4-N5-C6-O7 -12°; N5-C6-C8-C9 -30°; C3-C4-S14-C15 -100°; C4-S14-C15-C16 -66°	1.28
3	C3-C4-N5-C6 2°; C4-N5-C6-O7 8°; N5-C6-C8-C9 -29°; C3-C4-S14-C15 88°; C4-S14-C15-C16 111°; hydrogen bond N5-H···O23 2.04 Å	1.72
4	C3-C4-N5-C6 -67°; C4-N5-C6-O7 8°; N5-C6-C8-C9 158°; C3-C4-S14-C15 -152°; C4-S14-C15-C16 56°	2.05

## FC(F)(F)[C@H]1CNCCc2ncncc21

conformer	shape	energy above the lowest (kcal/mol)
1	F1-C2-C5-C6 -70°	0.00
2	F1-C2-C5-C6 -179°	1.14
3	F1-C2-C5-C6 171°	1.39
4	F1-C2-C5-C6 -67°	5.16